Computed electron affinities of radicals (gas phase, 298.15 K, machine-learned potential, ±0.5 kcal/mol):

radical,anion,electron affinity (kcal/mol)
Cc1coc(C[NH])n1,Cc1coc(C[NH-])n1,24.4